Calculated enthalpies of isomers of C12H21N3O3 (gas phase, 298.15 K, from a machine-learned potential, ±0.012 eV)

isomer: relative enthalpy (eV)
CO[C@H]1CCCc2c1[nH]c(OCNO)c2[C@H](C)N: 0.000
CO[C@H]1CCCc2c1[nH]c(OCNO)c2[C@@H](C)N: 0.041